A distorted molecule, calculated positions (Å) and forces (kcal/mol/Å, ±0.2). Atoms in the order of the SMILES, hydrogens last

CS[C@H]1CCC=C1[N+](=O)[O-]

Energy above the relaxed shape: 6.3 kcal/mol

Positions:
C1 0.474 0.140 2.219
S2 0.026 -1.484 1.519
C3 -0.504 -1.016 -0.114
C4 -1.610 0.078 -0.151
C5 -0.897 1.349 -0.557
C6 0.447 0.885 -1.173
C7 0.562 -0.421 -0.930
N8 1.734 -1.156 -1.372
O9 1.627 -2.399 -1.356
O10 2.686 -0.561 -1.778
H11 1.219 0.607 1.614
H12 -0.366 0.737 2.321
H13 0.928 -0.072 3.182
H14 -0.881 -2.002 -0.533
H15 -2.342 -0.179 -0.889
H16 -2.136 0.114 0.779
H17 -0.696 2.049 0.264
H18 -1.416 1.943 -1.324
H19 1.146 1.485 -1.717

Forces:
C1 25.8 -42.2 -1.7
S2 9.7 2.2 19.6
C3 -33.4 -33.5 -14.1
C4 14.9 -12.0 -3.5
C5 27.9 28.9 -23.0
C6 -36.1 -7.4 20.9
C7 22.2 15.7 -9.2
N8 -37.4 -55.2 6.7
O9 1.8 23.0 2.6
O10 32.4 23.8 -10.9
H11 10.4 8.8 -11.3
H12 -35.3 26.8 6.9
H13 -3.0 0.0 2.8
H14 11.5 26.9 8.3
H15 -7.6 -5.2 -13.2
H16 -3.5 5.1 14.3
H17 -0.7 -5.1 -0.7
H18 -3.7 -5.6 7.1
H19 4.1 5.0 -1.4